**Computed bond dissociation enthalpies (isolated molecules, 298.15 K, machine-learned potential, ±1.8 kJ/mol)**

**N#CCN=CC=CCO**

| bond | radicals formed | bond dissociation enthalpy (kJ/mol) |
| --- | --- | --- |
| C-C | [C]#N + [CH2]N=CC=CCO | 418 |
| C-N | [CH2]C#N + [N]=CC=CCO | 279 |
| C-C | [CH]=NCC#N + [CH]=CCO | 446 |
| C-C | [CH]=CC=NCC#N + [CH2]O | 413 |
| C-O | [CH2]C=CC=NCC#N + [OH] | 315 |
| C-H | N#C[CH]N=CC=CCO + [H] | 331 |
| C-H | N#CCN=[C]C=CCO + [H] | 414 |
| C-H | N#CCN=C[C]=CCO + [H] | 448 |
| C-H | N#CCN=CC=[C]CO + [H] | 457 |
| C-H | N#CCN=CC=C[CH]O + [H] | 280 |
| O-H | N#CCN=CC=CC[O] + [H] | 444 |

**C#CCC(N)=S**

| bond | radicals formed | bond dissociation enthalpy (kJ/mol) |
| --- | --- | --- |
| C-C | [C]#C + [CH2]C(N)=S | 484 |
| C-C | C#C[CH2] + N[C]=S | 311 |
| C-N | C#CC[C]=S + [NH2] | 427 |
| C-H | [C]#CCC(N)=S + [H] | 559 |
| C-H | C#C[CH]C(N)=S + [H] | 343 |
| N-H | C#CCC([NH])=S + [H] | 407 |

**O=Cc1cnc(S)nc1**

| bond | radicals formed | bond dissociation enthalpy (kJ/mol) |
| --- | --- | --- |
| C-C | [CH]=O + Sc1nc[c]cn1 | 417 |
| C-S | O=Cc1cn[c]nc1 + [SH] | 370 |
| C-H | O=[C]c1cnc(S)nc1 + [H] | 381 |
| C-H | O=Cc1[c]nc(S)nc1 + [H] | 447 |
| S-H | O=Cc1cnc([S])nc1 + [H] | 375 |

**FCSCCl**

| bond | radicals formed | bond dissociation enthalpy (kJ/mol) |
| --- | --- | --- |
| C-F | [F] + [CH2]SCCl | 442 |
| C-S | [CH2]F + [S]CCl | 320 |
| C-S | FC[S] + [CH2]Cl | 298 |
| C-Cl | [CH2]SCF + [Cl] | 322 |
| C-H | F[CH]SCCl + [H] | 407 |
| C-H | FCS[CH]Cl + [H] | 394 |

**SCC=CBr**

| bond | radicals formed | bond dissociation enthalpy (kJ/mol) |
| --- | --- | --- |
| C-S | [SH] + [CH2]C=CBr | 247 |
| C-C | [CH2]S + [CH]=CBr | 395 |
| C-Br | [CH]=CCS + [Br] | 338 |
| S-H | [S]CC=CBr + [H] | 368 |
| C-H | S[CH]C=CBr + [H] | 341 |
| C-H | SC[C]=CBr + [H] | 450 |
| C-H | SCC=[C]Br + [H] | 456 |

**N#Cc1csc(S)n1**

| bond | radicals formed | bond dissociation enthalpy (kJ/mol) |
| --- | --- | --- |
| C-C | [C]#N + Sc1n[c]cs1 | 556 |
| C-S | N#Cc1cs[c]n1 + [SH] | 367 |
| C-H | N#Cc1[c]sc(S)n1 + [H] | 502 |
| S-H | N#Cc1csc([S])n1 + [H] | 341 |